Isomers, calculated (isolated molecules, 298.15 K)

C11H12OS2 (±0.03 eV)

isomer	ΔH relative to the lowest isomer listed (eV)
CC#CCSSCOc1ccccc1	1.449
CC(=O)[C@]1(CSc2ccccc2)CS1	0.000
C#CCCSSCOc1ccccc1	1.543

C8H7FO2 (±0.02 eV)

isomer	ΔH relative to the lowest isomer listed (eV)
COC(=O)c1ccc(F)cc1	0.339
CC(=O)Oc1cccc(F)c1	0.395
O=C(O)c1ccc(CF)cc1	0.000
O=C(O)Cc1ccc(F)cc1	0.004
CC(=O)Oc1ccc(F)cc1	0.408

C12H14N2O2S (±0.012 eV)

isomer	ΔH relative to the lowest isomer listed (eV)
CN(/C=C/c1ccc(C#N)cc1)CS(C)(=O)=O	0.000
CN(/C=C\c1ccc(C#N)cc1)CS(C)(=O)=O	0.152

C12H22BNO6 (±0.013 eV)

isomer	ΔH relative to the lowest isomer listed (eV)
CCO[C@H]1[C@@H]2[C@H](CN)CO[C@@]2(C(C)=O)C[C@@]1(O)B(O)O	0.742
CCO[C@H]1[C@@H]2[C@H](CN)CO[C@]2(C(C)=O)C[C@@]1(O)B(O)O	0.000
CCO[C@H]1[C@H]2[C@@H](CN)CO[C@@]2(C(C)=O)C[C@@]1(O)B(O)O	0.101
CCO[C@H]1[C@H]2[C@H](CN)CO[C@]2(C(C)=O)C[C@@]1(O)B(O)O	0.863